## Isomers (computed, isolated molecules, 298.15 K)

### C16H18N4O3S (±0.3 kcal/mol)

isomer: ΔH relative to the lowest isomer listed (kcal/mol)
O=C(O)[C@]1(C[C@@H]2CCCNc3cnccc32)CSc2onnc2C1: 0.0
O=C(O)[C@]1(C[C@H]2CCCNc3cnccc32)CSc2onnc2C1: 0.0

### C11H12N2O (±0.2 kcal/mol)

CC(=O)N/C=C/C=C/c1ccncc1: 0.0
CC(=O)N/C=C\C=C\c1ccncc1: 0.8
CC(=O)N/C=C\C=C/c1ccncc1: 2.7
CC(=O)N/C=C/C=C\c1ccncc1: 3.5

### C15H23FN4O2S (±1 kcal/mol)

NC[C@]1(/C=N/O)CC[C@](CCO)(N(CF)c2cccnc2)SC1: 0.0
NN[C@]1(F)CC[C@H](COCNc2ccccc2)C[C@@H](/C=N/O)S1: 14.5

### C5H5F3N2O2 (±0.2 kcal/mol)

N#CCC/C(=N\O)OC(F)(F)F: 0.0
N#CCC/C(=N/O)OC(F)(F)F: 1.1

### C2H5ClOS (±0.2 kcal/mol)

OCSCCl: 0.0
C[S@](=O)CCl: 12.6

### C4H11FN2O (±0.4 kcal/mol)

NC[C@](N)(O)CCF: 0.0
CN(C)C[C@](N)(O)F: 0.8